Calculated conformers of CN[C@@H]1CSC[C@@H]([C@@H](C#N)[C@@H]2C[C@@H](N)[C@H](C(F)(F)F)C2)C1 (isolated molecules, atoms numbered as in the SMILES, hydrogens last, from a machine-learned potential, ±0.1 kcal/mol)

conformer: shape | relative energy (kcal/mol)
1: C1-N2-C3-C4 -71°; C6-C7-C8-C9 -177°; C7-C8-C11-C12 -59°; C12-C13-N14-H37 176°; C13-C15-C16-F17 -179°; N2 on C3 axial; C8 on C7 equatorial | 0.00
2: C1-N2-C3-C4 -74°; C6-C7-C8-C9 -59°; C7-C8-C11-C12 -74°; C12-C13-N14-H37 63°; C13-C15-C16-F17 61°; N2 on C3 axial; C8 on C7 equatorial | 2.45
3: C1-N2-C3-C4 -151°; C6-C7-C8-C9 62°; C7-C8-C11-C12 -83°; C12-C13-N14-H37 64°; C13-C15-C16-F17 -177°; N2 on C3 axial; C8 on C7 equatorial | 3.05
4: C1-N2-C3-C4 -59°; C6-C7-C8-C9 -76°; C7-C8-C11-C12 180°; C12-C13-N14-H37 180°; C13-C15-C16-F17 -57°; N2 on C3 axial; C8 on C7 equatorial | 3.63
5: C1-N2-C3-C4 -73°; C6-C7-C8-C9 -178°; C7-C8-C11-C12 82°; C12-C13-N14-H37 -177°; C13-C15-C16-F17 -59°; N2 on C3 axial; C8 on C7 equatorial | 4.40